A relaxed molecule: calculated positions (Å); atoms in the order of the SMILES, hydrogens last

{"atoms": ["Si", "C", "C", "C", "C", "C", "C", "C", "H", "H", "H", "H", "H", "H", "H", "H", "H", "H", "H", "H"],
 "positions": [[-2.257, -0.033, 0.229], [-0.942, 0.222, 1.542], [0.238, -0.682, 1.784], [1.11, -0.343, 0.62], [0.781, -0.622, -0.822], [1.669, 0.006, -1.86], [0.256, 0.479, -1.704], [0.467, 0.748, 1.414], [-2.419, 1.14, -0.652], [-2.04, -1.241, -0.587], [-3.53, -0.214, 0.964], [-1.401, 0.546, 2.476], [0.522, -1.157, 2.706], [2.167, -0.473, 0.844], [0.429, -1.621, -1.038], [2.453, 0.658, -1.5], [1.922, -0.573, -2.735], [0.104, 1.441, -1.237], [-0.458, 0.222, -2.472], [0.932, 1.496, 2.03]]}

Bonds of each atom but hydrogen, with their lengths:
Si1: C2 1.876, H9 1.476, H10 1.474, H11 1.481
C2: Si1 1.876, C3 1.506, C8 1.509, H12 1.090
C3: C2 1.506, C4 1.493, C8 1.495, H13 1.075
C4: C3 1.493, C5 1.505, C8 1.495, H14 1.088
C5: C4 1.505, C6 1.503, C7 1.505, H15 1.081
C6: C5 1.503, C7 1.498, H16 1.081, H17 1.079
C7: C5 1.505, C6 1.498, H18 1.080, H19 1.080
C8: C2 1.509, C3 1.495, C4 1.495, H20 1.075

SMILES: [SiH3][C@H]1[C@H]2[C@@H](C3CC3)[C@@H]12